Isomers (computed, gas phase, 298.15 K):

**C16H15FO (±1.2 kJ/mol)**

isomer: enthalpy above the lowest of these (kJ/mol)
- O/C(=C\Cc1ccccc1)Cc1ccc(F)cc1: 0.0
- O/C(=C/Cc1ccccc1)Cc1ccc(F)cc1: 4.5

**C14H24N4O3 (±1.3 kJ/mol)**

- C[C@](CCC[C@H]1CC[C@@H]2OCC[C@H]12)(NN)Oc1nnco1: 1.2
- C[C@](CCC[C@H]1CC[C@H]2OCC[C@@H]12)(NN)Oc1nnco1: 0.0
- C[C@](CCC[C@@H]1CC[C@H]2OCC[C@@H]12)(NN)Oc1nnco1: 5.4
- C[C@](CCC[C@H]1CC[C@@H]2OCC[C@@H]12)(NN)Oc1nnco1: 54.1

**C10H9F3S (±1 kJ/mol)**

- FC(F)(F)C/C=C/c1cccc(S)c1: 0.0
- FC(F)(F)C/C=C\c1cccc(S)c1: 5.4

**C6H8ClNO (±0.8 kJ/mol)**

- N#C[C@H]1CCC[C@H](Cl)O1: 0.0
- N#C[C@H]1CCC[C@@H](Cl)O1: 13.6

**C8H5FN2 (±0.9 kJ/mol)**

- N#C/C=C\c1cccc(F)n1: 7.4
- N#C/C=C/c1cccc(F)n1: 0.0

**C12H13F2NO (±3 kJ/mol)**

- C=CO[C@H](/C=C/c1ccc(N)cc1)C(F)F: 150.8
- Nc1ccc([C@H]2CC[C@@H](C(F)F)C2=O)cc1: 0.0
- C=C[C@H](OC/C=C/c1ccncc1)C(F)F: 198.0
- O=C(C1CCC1)N(c1ccccc1)C(F)F: 65.0

**C16H21N3O3S2 (±1.4 kJ/mol)**

- C#CN1CC[C@](S)(S(=O)(=O)c2cccc(N(N)C=O)c2)C[C@H]1CC: 7.4
- C#CN1CC[C@](S)(S(=O)(=O)c2cccc(N(N)C=O)c2)C[C@@H]1CC: 0.0

**C7H14N2S (±1.9 kJ/mol)**

- C1CN[C@H]2SCNC[C@H]2C1: 0.0
- CS[C@H]1CC[C@H]2NCN[C@H]21: 18.4